Reaction energies (calculated, isolated molecules, 298.15 K, machine-learned potential, ±0.03 eV)

reaction: type | ΔH (eV) | Gibbs energy of reaction (eV) | log10 K
- O=C(O)CC(=O)NCCc1ccccc1 + nitric acid (O[N+](=O)[O-]) -> O=C(O)CC(=O)NCCc1ccc([N+](=O)[O-])cc1 + water (O): nitration of the aromatic ring with nitric acid | -1.303 | -1.261 | 21.3
- O=C(O)CC(=O)NCCc1ccccc1 + nitric acid (O[N+](=O)[O-]) -> O=C(O)CC(=O)NCCc1ccccc1[N+](=O)[O-] + water (O): nitration of the aromatic ring with nitric acid | -1.227 | -1.129 | 19.1
- O=C(O)CC(=O)NCCl + methane (C) -> CC(=O)NCCl + acetic acid (CC(=O)O): exchange of groups with methane | 0.125 | 0.012 | -0.2
- O=C(O)CC(=O)NCCl + water (O) -> NCCl + malonic acid (O=C(O)CC(=O)O): hydrolysis of the C(=O)-N bond | 0.195 | 0.149 | -2.5
- O=C(O)CC(=O)NC[N+](=O)[O-] -> CC(=O)NC[N+](=O)[O-] + carbon dioxide (O=C=O): loss of carbon dioxide | -0.322 | -0.829 | 14.0
- O=C(O)CC(=O)NC[N+](=O)[O-] + methane (C) -> CC(=O)NC[N+](=O)[O-] + acetic acid (CC(=O)O): exchange of groups with methane | 0.072 | -0.088 | 1.5
- O=C(O)CCNC(=O)C[N+](=O)[O-] + methanol (CO) -> COC(=O)CCNC(=O)C[N+](=O)[O-] + water (O): esterification with methanol | -0.185 | -0.119 | 2.0
- O=C(O)CCNC(=O)C[N+](=O)[O-] + methane (C) -> acetic acid (CC(=O)O) + CCNC(=O)C[N+](=O)[O-]: exchange of groups with methane | 0.151 | 0.015 | -0.2